# Geometry, calculated (isolated molecules, Å, at the energy minimum)

38
C12H16N6O3S
C -1.297 1.294 1.036
C 0.750 0.835 3.798
H -3.612 -2.193 0.258
H 1.947 0.763 -1.772
C 1.681 -0.283 -1.920
C 2.079 2.440 0.905
H 2.910 2.940 0.439
H 0.961 -0.424 0.068
H 2.562 -0.894 -1.714
H -1.708 2.217 0.625
H 2.869 2.004 2.838
H 0.184 -2.331 -1.821
S 1.592 0.509 -4.653
C 0.148 1.576 1.302
C 0.582 -0.662 -0.924
H -2.171 -3.216 0.172
H -0.474 1.139 -1.466
N 2.133 1.945 2.155
C -2.571 -2.237 -0.070
N 0.899 2.241 0.353
N 0.590 -1.568 -3.726
C -0.711 0.113 -1.182
O 0.349 -2.060 -0.908
C -1.649 0.173 0.037
N -0.338 0.071 4.026
H -1.811 1.106 1.978
H -0.363 -0.374 4.927
O 1.587 1.110 4.650
H -0.780 -0.407 3.249
C -1.811 -1.186 0.692
O -1.425 -1.405 1.824
N 0.789 -0.538 -5.693
N 0.335 -1.547 -5.058
H -2.646 0.408 -0.353
C 0.912 1.384 2.435
H -2.542 -2.073 -1.144
C 1.272 -0.513 -3.339
H -1.224 -0.356 -2.023

Structure: CC(=O)[C@@H](Cc1nc[nH]c1C(N)=O)C[C@@H](O)Cc1nnns1

30
C9H15N5O
H 2.674 -0.937 1.420
H -2.089 0.670 1.661
C 1.597 -0.997 1.256
H 1.052 -2.538 -1.552
H 1.959 0.954 0.395
H 1.190 2.668 -1.157
C -1.309 0.033 1.245
O -1.632 2.203 -0.435
H 1.632 0.169 -1.767
C 1.548 -1.841 -0.881
N -2.631 -0.325 -0.878
H 0.331 -2.458 0.610
C 0.567 3.079 -0.362
C 1.161 0.211 0.380
H -2.839 0.635 -1.105
H 0.014 -0.391 -1.391
H 0.184 1.404 1.840
H 2.622 -1.885 -1.076
H -1.018 -0.671 2.022
H 1.121 -1.017 2.236
N -2.495 -2.411 -1.106
C -0.499 2.076 -0.010
C -0.107 0.923 0.897
N -1.811 -2.089 0.024
H 0.098 3.991 -0.717
C 1.045 -0.392 -1.040
N -2.991 -1.356 -1.657
C -1.899 -0.780 0.147
N 1.311 -2.215 0.511
H 1.215 3.287 0.488

Structure: CC(=O)[C@@H](Cc1nnn[nH]1)[C@@H]1CCNC1

30
C9H15N5O
H -0.057 0.043 -2.487
N 2.008 0.200 -2.176
H 1.010 0.413 0.335
H 3.302 -1.150 -1.196
H 0.464 1.571 -1.759
H -1.267 -2.902 2.361
C -1.349 -2.495 1.358
H -2.641 0.991 0.622
C 0.639 0.497 -1.773
H 2.622 0.875 -1.742
H -1.522 -0.907 -0.699
C -0.998 -0.296 0.043
C -1.094 -1.014 1.379
C -0.889 2.180 0.688
C 1.203 -1.501 -0.634
N 0.208 3.993 0.968
N -0.488 3.263 0.055
H -0.662 -3.000 0.682
C 0.464 -0.179 -0.407
C -1.693 1.078 0.088
H -1.919 1.393 -0.928
N 0.240 3.393 2.109
H 1.601 -1.933 0.283
O -0.993 -0.413 2.432
H 0.519 -2.229 -1.077
N -0.451 2.255 1.950
H 2.324 -1.865 -2.467
H -2.358 -2.665 0.976
C 2.313 -1.144 -1.651
H -0.535 1.549 2.667

Structure: CC(=O)[C@@H](Cc1nnn[nH]1)[C@H]1CCNC1

22
C7H8ClN3O2S
Cl -2.626 1.286 2.424
H -2.307 1.044 0.107
H 3.134 -0.304 1.958
H 0.134 0.469 -3.660
C 0.479 0.577 -2.647
C -2.648 -1.563 0.698
H -2.455 -2.598 0.958
C 2.740 0.242 0.080
H -2.795 -1.475 -0.380
N 1.638 0.557 -0.789
O 3.858 0.211 -0.374
H -3.555 -1.207 1.184
C -1.705 0.802 0.980
O -0.409 -1.165 1.421
N -0.324 1.126 -1.672
H 1.433 -0.214 1.597
S -0.181 1.760 0.951
H 2.589 -0.170 -2.557
C 1.695 0.247 -2.133
C 0.390 1.101 -0.572
N 2.390 -0.013 1.350
C -1.475 -0.712 1.077

Structure: CC(=O)[C@@H](Cl)Sc1nccn1C(N)=O

37
C12H13ClF5N3O2S
H -0.097 1.276 -2.044
H -1.028 -1.583 -2.098
O 1.074 1.878 -0.435
C 1.973 2.418 -1.270
C -2.510 -3.307 1.069
F 3.097 2.604 -0.598
C -0.220 1.584 -1.006
H 0.561 -0.799 -2.244
Cl -3.604 -4.600 0.931
C -2.327 0.420 -0.611
C -0.051 -1.462 -1.641
S -2.802 2.097 -1.156
F 1.498 -2.263 0.775
H -2.474 -0.266 -1.440
H 3.570 -0.644 1.814
C -1.104 -1.857 0.553
H 0.417 -2.443 -1.621
N -1.814 -2.832 0.009
H -0.839 0.839 0.861
C -0.193 -0.924 -0.212
O 0.612 0.059 2.503
H -1.048 3.233 0.081
H -0.950 3.530 -1.666
F 2.236 1.638 -2.321
H 3.231 0.969 1.215
C 2.928 0.225 1.949
F 1.579 3.598 -1.759
H -2.968 0.107 0.210
H 3.026 0.623 2.954
C 1.222 -0.969 0.427
C 1.504 -0.160 1.715
C -1.148 2.782 -0.905
N -1.387 -1.769 1.862
C -0.859 0.483 -0.170
H -0.974 -1.142 2.536
N -2.293 -2.707 2.221
F 2.162 -0.635 -0.489

Structure: CC(=O)C(F)(F)[C@@](C)(c1nc(Cl)n[nH]1)[C@@H]1CSC[C@H]1OC(F)(F)F

37
C12H13ClF5N3O2S
C -2.808 1.286 -1.398
H -0.433 0.075 1.484
N -1.234 -2.237 -2.297
H 3.199 -3.150 1.120
O 1.397 -1.138 2.544
H 1.597 -3.470 0.469
C -0.071 -1.025 -0.849
C 1.289 0.995 -1.396
F 2.944 0.255 0.716
S -0.401 2.954 2.424
C 2.025 -0.661 0.310
H -0.282 -0.529 -2.902
N -0.560 -2.031 -0.144
C 1.781 -1.618 1.507
H 1.899 1.795 -0.987
C 0.801 1.816 1.642
C 0.794 0.067 -0.282
H 1.480 2.402 1.028
F -3.446 2.418 -1.087
F -2.002 1.587 -2.437
C -0.011 0.823 0.811
F -3.689 0.401 -1.812
H 1.873 -3.599 2.227
N -0.450 -1.145 -2.128
F 2.620 -1.363 -0.696
H 0.451 1.444 -1.924
C 2.131 -3.061 1.322
H 1.367 1.306 2.413
C -1.810 2.317 1.482
H -2.369 1.580 2.056
H -2.465 3.136 1.204
H 1.898 0.445 -2.112
C -1.256 -2.726 -1.074
C -1.185 1.643 0.275
O -2.131 0.766 -0.371
Cl -2.102 -4.150 -0.699
H -0.841 2.394 -0.438

Structure: CC(=O)C(F)(F)[C@@](C)(c1nc(Cl)n[nH]1)[C@H]1CSC[C@@H]1OC(F)(F)F